Torsional profiles, computed (isolated molecules, the rest relaxed at each angle, atoms numbered as in the SMILES, hydrogens last, ±0.1 kcal/mol)

CP(C)CC=S:

| P2-C4-C5-S6 angle (degrees) | energy (kcal/mol) |
| --- | --- |
| -150 | 1.9 |
| -120 | 0.2 |
| -90 | 0.5 |
| -60 | 2.6 |
| -30 | 2.7 |
| 0 | 2.5 |
| 30 | 2.7 |
| 60 | 2.6 |
| 90 | 0.5 |
| 120 | 0.2 |
| 150 | 1.9 |
| 180 | 3.8 |

CP(C)[C@@H]1CS1:

| C1-P2-C4-C5 angle (degrees) | energy (kcal/mol) |
| --- | --- |
| -150 | 3.1 |
| -120 | 0.6 |
| -90 | 0.5 |
| -60 | 3.0 |
| -30 | 4.7 |
| 0 | 2.7 |
| 30 | 1.8 |
| 60 | 3.2 |
| 90 | 4.1 |
| 120 | 0.8 |
| 150 | 0.2 |
| 180 | 2.1 |